## Conformers, computed (isolated molecules, atoms numbered as in the SMILES, hydrogens last, ±0.4 kJ/mol)

### CP(C)[C@@]12CCNC[C@@H]1NCN2C(F)F

conformer  shape                                                                     relative energy (kJ/mol)
1          C1-P2-C4-C5 69°; C11-N12-C13-F14 63°; hydrogen bond N10-H···N7 2.29 Å     0.0
2          C1-P2-C4-C5 -71°; C11-N12-C13-F14 -50°                                    3.4
3          C1-P2-C4-C5 -180°; C11-N12-C13-F14 -51°                                   5.3
4          C1-P2-C4-C5 -72°; C11-N12-C13-F14 -163°; hydrogen bond N10-H···N7 2.28 Å  13.6
5          C1-P2-C4-C5 -179°; C11-N12-C13-F14 60°                                    18.7

### CP(C)[C@@]12CCNC[C@H]1NCN2C(F)F

conformer  shape                                                                                               relative energy (kJ/mol)
1          C1-P2-C4-C5 160°; C11-N12-C13-F14 -56°; P2 on C4 axial; N12 on C4 equatorial; N10 on C9 equatorial  0.0
2          C1-P2-C4-C5 159°; C11-N12-C13-F14 169°; P2 on C4 axial; N12 on C4 equatorial; N10 on C9 equatorial  6.4
3          C1-P2-C4-C5 60°; C11-N12-C13-F14 53°; P2 on C4 axial; N12 on C4 equatorial; N10 on C9 equatorial    11.6
4          C1-P2-C4-C5 75°; C11-N12-C13-F14 -56°                                                               20.1

### CP(C)[C@@]12CCNC[C@@H]1NCN2CC(=O)c1cnncn1

conformer  shape                                                                                                                                      relative energy (kJ/mol)
1          C1-P2-C4-C5 -172°; C11-N12-C13-C14 164°; N12-C13-C14-O15 125°; C13-C14-C16-C17 158°                                                        0.0
2          C1-P2-C4-C5 -166°; C11-N12-C13-C14 70°; N12-C13-C14-O15 -7°; C13-C14-C16-C17 -178°; P2 on C4 axial; N12 on C4 equatorial; N10 on C9 axial  3.3
3          C1-P2-C4-C5 57°; C11-N12-C13-C14 108°; N12-C13-C14-O15 117°; C13-C14-C16-C17 158°; P2 on C4 axial; N12 on C4 equatorial; N10 on C9 axial   3.5
4          C1-P2-C4-C5 82°; C11-N12-C13-C14 76°; N12-C13-C14-O15 -4°; C13-C14-C16-C17 177°                                                            5.2
5          C1-P2-C4-C5 163°; C11-N12-C13-C14 118°; N12-C13-C14-O15 121°; C13-C14-C16-C17 153°                                                         9.8

### CP(C)[C@@]12CCOC[C@H]1CC2

conformer  shape                                                                         relative energy (kJ/mol)
1          C1-P2-C4-C5 78°; P2 on C4 axial; C11 on C4 equatorial; C10 on C9 equatorial   0.0
2          C1-P2-C4-C5 -31°; P2 on C4 axial; C11 on C4 equatorial; C10 on C9 equatorial  3.6
3          C1-P2-C4-C5 -56°; P2 on C4 axial; C11 on C4 equatorial; C10 on C9 equatorial  20.8

### CP(C)[C@@]12CCSC[C@H]1CCN2

conformer  shape                                                                          relative energy (kJ/mol)
1          C1-P2-C4-C5 150°; P2 on C4 axial; N12 on C4 equatorial; C10 on C9 equatorial   0.0
2          C1-P2-C4-C5 60°; P2 on C4 axial; N12 on C4 equatorial; C10 on C9 equatorial    11.9
3          C1-P2-C4-C5 -68°; P2 on C4 axial; N12 on C4 equatorial; C10 on C9 equatorial   15.0
4          C1-P2-C4-C5 154°; P2 on C4 axial; N12 on C4 equatorial; C10 on C9 equatorial   17.9
5          C1-P2-C4-C5 -162°; P2 on C4 axial; N12 on C4 equatorial; C10 on C9 equatorial  24.4

### CP(C)[C@@]12CN[C@@H](Br)[C@@H]1CS[C@@H](CCc1ccccc1)[C@@H]2N

conformer  shape                                                                                                      relative energy (kJ/mol)
1          C1-P2-C4-C5 -163°; S11-C12-C13-C14 54°; C12-C13-C14-C15 58°; C13-C14-C15-C16 70°; C12-C21-N22-H47 -168°    0.0
2          C1-P2-C4-C5 -68°; S11-C12-C13-C14 56°; C12-C13-C14-C15 63°; C13-C14-C15-C16 66°; C12-C21-N22-H47 -163°     4.9
3          C1-P2-C4-C5 -160°; S11-C12-C13-C14 -57°; C12-C13-C14-C15 -180°; C13-C14-C15-C16 -91°; C12-C21-N22-H47 70°  8.9
4          C1-P2-C4-C5 -66°; S11-C12-C13-C14 -59°; C12-C13-C14-C15 -179°; C13-C14-C15-C16 86°; C12-C21-N22-H47 74°    9.9
5          C1-P2-C4-C5 -73°; S11-C12-C13-C14 -63°; C12-C13-C14-C15 -57°; C13-C14-C15-C16 109°; C12-C21-N22-H47 -75°   13.3